# Geometry, calculated (isolated molecules, Å, at the energy minimum)

20
C6H10O3S
O 2.8222 1.2875 2.5811
H -3.1206 0.1388 -2.8629
C -0.3477 -1.4463 -0.0297
C 0.5114 -1.1632 0.9635
H -0.8674 -2.3947 0.0390
H 0.6367 -1.9095 1.7387
H -1.8789 1.4187 -2.7839
O 0.2504 0.1195 -1.8354
H 2.5906 1.8212 1.8098
C 1.2960 0.0632 1.1788
C 2.1268 0.0883 2.4395
H 1.4572 -0.0795 3.2903
C -0.7489 -0.6228 -1.2202
S -2.1781 0.3697 -0.6518
H -3.4933 1.6956 -2.0996
H 2.8167 -0.7626 2.4020
H -1.1313 -1.2997 -1.9841
C -2.7159 0.9553 -2.2691
H 0.6552 0.6800 -1.1523
O 1.3187 1.0405 0.4462

Structure: CS[C@@H](O)/C=C\C(=O)CO

26
C11H8F3NOS2
C -2.5980 -1.7648 -0.7176
F -1.3173 0.4736 2.9530
H 0.9235 -0.1400 1.6392
S 3.4170 -0.7836 -2.0474
C -0.5154 -1.1947 0.5005
F -2.7682 -1.0695 3.3345
C 1.7603 -0.5348 -0.2803
S -0.9363 -1.6318 -1.1036
C -1.6338 -1.1665 1.2915
F -0.6602 -1.5209 3.4005
H 2.7779 1.4612 -2.7676
C -1.5960 -0.8177 2.7417
H 1.7567 3.4502 -1.7011
H 0.0622 3.7436 -1.2528
C -2.8307 -1.4920 0.5972
H 1.3492 -1.8305 1.3238
H 0.4664 2.6798 -2.6203
C 0.7842 1.8321 -0.6772
H -3.3113 -2.0374 -1.4759
C 0.9122 -0.9309 0.8916
C 0.7648 3.0046 -1.6234
H -3.8038 -1.5177 1.0601
C 2.5864 0.6876 -2.0420
N 2.6373 -1.4062 -0.7384
O 0.0852 1.8038 0.3155
C 1.6876 0.7025 -1.0017

Structure: CC(=O)c1csnc1Cc1sccc1C(F)(F)F